Computed effects of one substituent (isolated molecules, 298.15 K, ±0.4 to 0.8 kcal/mol)

Bond dissociation enthalpy

substituent: molecule; product; bond dissociation enthalpy (kcal/mol)
isopropyl: COC(=O)CC#CCC(C)C; COC(=O)[CH]C#CCC(C)C + [H]; 84.1
benzyl: COC(=O)CC#CCCc1ccccc1; COC(=O)[CH]C#CCCc1ccccc1 + [H]; 84.2
aminomethyl: COC(=O)CC#CCCN; COC(=O)[CH]C#CCCN + [H]; 84.4
methoxy: COCC#CCC(=O)OC; COCC#C[CH]C(=O)OC + [H]; 84.9
methoxycarbonyl: COC(=O)CC#CCC(=O)OC; COC(=O)[CH]C#CCC(=O)OC + [H]; 85.0
ethynyl: C#CCC#CCC(=O)OC; C#CCC#C[CH]C(=O)OC + [H]; 85.0
acetyl: COC(=O)CC#CCC(C)=O; COC(=O)[CH]C#CCC(C)=O + [H]; 85.0
bromo: COC(=O)CC#CCBr; COC(=O)[CH]C#CCBr + [H]; 85.1
acetamido: COC(=O)CC#CCNC(C)=O; COC(=O)[CH]C#CCNC(C)=O + [H]; 85.2
formyl: COC(=O)CC#CCC=O; COC(=O)[CH]C#CCC=O + [H]; 85.2
fluoro: COC(=O)CC#CCF; COC(=O)[CH]C#CCF + [H]; 85.4
nitro: COC(=O)CC#CC[N+](=O)[O-]; COC(=O)[CH]C#CC[N+](=O)[O-] + [H]; 86.1

cyclopropyl: NC(O)(C[SiH3])C1CC1; NC([O])(C[SiH3])C1CC1 + [H]; 103.9
H: NC(O)C[SiH3]; NC([O])C[SiH3] + [H]; 105.3
4-methoxyphenyl: COc1ccc(C(N)(O)C[SiH3])cc1; COc1ccc(C(N)([O])C[SiH3])cc1 + [H]; 105.5
trifluoromethoxy: NC(O)(C[SiH3])OC(F)(F)F; NC([O])(C[SiH3])OC(F)(F)F + [H]; 106.5
chloro: NC(O)(Cl)C[SiH3]; NC([O])(Cl)C[SiH3] + [H]; 106.7
carbamoyl: NC(=O)C(N)(O)C[SiH3]; NC(=O)C(N)([O])C[SiH3] + [H]; 108.5

Hydrolysis of the C(=O)-N bond with O

substituent: molecule; product; reaction enthalpy (kcal/mol)
bromo: NCC(Br)NC(=O)c1ccccc1; NCC(N)Br + O=C(O)c1ccccc1; 1.9
chloro: NCC(Cl)NC(=O)c1ccccc1; NCC(N)Cl + O=C(O)c1ccccc1; 2.0
acetoxy: CC(=O)OC(CN)NC(=O)c1ccccc1; CC(=O)OC(N)CN + O=C(O)c1ccccc1; 3.2
methylthio: CSC(CN)NC(=O)c1ccccc1; CSC(N)CN + O=C(O)c1ccccc1; 3.7
ethynyl: C#CC(CN)NC(=O)c1ccccc1; C#CC(N)CN + O=C(O)c1ccccc1; 4.5
mercapto: NCC(S)NC(=O)c1ccccc1; NCC(N)S + O=C(O)c1ccccc1; 6.3
acetyl: CC(=O)C(CN)NC(=O)c1ccccc1; CC(=O)C(N)CN + O=C(O)c1ccccc1; 6.5
ethyl: CCC(CN)NC(=O)c1ccccc1; CCC(N)CN + O=C(O)c1ccccc1; 6.6
H: NCCNC(=O)c1ccccc1; NCCN + O=C(O)c1ccccc1; 6.7
methylsulfonyl: CS(=O)(=O)C(CN)NC(=O)c1ccccc1; CS(=O)(=O)C(N)CN + O=C(O)c1ccccc1; 7.0
amino: NCC(N)NC(=O)c1ccccc1; NCC(N)N + O=C(O)c1ccccc1; 7.1
aminomethyl: NCC(CN)NC(=O)c1ccccc1; NCC(N)CN + O=C(O)c1ccccc1; 7.9